Calculated isomers (gas phase, 298.15 K)

C14H11N3O3S2 (±1.3 kJ/mol):

isomer	relative enthalpy (kJ/mol)
O=[N+]([O-])c1csc(SCc2ccc3c[nH]cc3c2/C=N\O)c1	14
O=[N+]([O-])c1csc(SCc2ccc3c[nH]cc3c2/C=N/O)c1	0

C4H4BrNO (±1.4 kJ/mol):

isomer	relative enthalpy (kJ/mol)
Cc1cc(Br)no1	99
Nc1cocc1Br	48
Nc1ccc(Br)o1	37
N#C[C@@H](Br)CC=O	31
N#CC[C@@H](Br)C=O	18
Cc1coc(Br)n1	13
Oc1ccc(Br)[nH]1	8
Cc1nc(Br)co1	0

C9H15NO (±0.9 kJ/mol):

isomer	relative enthalpy (kJ/mol)
COC[C@@H]1CC[C@H](CC#N)C1	1
COC[C@@H]1CC[C@@H](CC#N)C1	0

C11H14OS (±2 kJ/mol):

isomer	relative enthalpy (kJ/mol)
C#CC[C@@H](C=C)S/C=C\CC(C)=O	178
COC/C=C/[C@@H]1C[C@@H]1c1cccs1	97
C=C[C@@H](S)C[C@H](C=C)c1ccco1	68
OCC[C@@H]1C[C@H]1/C=C/c1cccs1	44
C=C[C@@H](O)C[C@@H](C=C)c1cccs1	32
C[S@@](=O)[C@H]1C[C@@H]1Cc1ccccc1	26
C=C[C@@H](Cc1ccccc1)[S@@](C)=O	7
C=C[C@@H](c1ccc(C)cc1)[S@](C)=O	0

C10H12F3NO2 (±3 kJ/mol):

isomer	relative enthalpy (kJ/mol)
NCOCOCc1ccc(C(F)(F)F)cc1	77
Nc1ccc(COCOCC(F)(F)F)cc1	74
Nc1ccc([C@@H](CO)COC(F)(F)F)cc1	14
CO[C@@](O)(CC(F)(F)F)c1ccc(N)cc1	12
CO[C@@](N)(O)Cc1ccc(C(F)(F)F)cc1	6
Nc1ccc(C[C@@H](O)[C@H](O)C(F)(F)F)cc1	0

C8H9NO2Si (±0.9 kJ/mol):

isomer	relative enthalpy (kJ/mol)
O=[N+]([O-])/C=C\c1cccc([SiH3])c1	23
O=[N+]([O-])/C=C/c1cccc([SiH3])c1	0

C7H7N3O3 (±2 kJ/mol):

isomer	relative enthalpy (kJ/mol)
COC(=O)c1ccc(C(N)=O)nn1	93
Cc1ncc(C=O)nc1NC(=O)O	0

C12H18OSi (±3 kJ/mol):

isomer	relative enthalpy (kJ/mol)
COc1ccc([SiH2]CC2CCC2)cc1	284
C[Si](C)(C)Cc1cccc([C@@H]2CO2)c1	166
Cc1ccc([SiH2]OCC2CCC2)cc1	153
C[Si](C)(C)/C=C/c1cccc(CO)c1	125
CC(=O)Cc1ccc([Si](C)(C)C)cc1	59
CC(=O)[C@@H](c1ccccc1)[Si](C)(C)C	50
C[Si](C)(C)O/C=C\Cc1ccccc1	20
Cc1ccc(/C=C\O[Si](C)(C)C)cc1	0